Calculated positions (Å), relaxed molecules. Atoms in no particular order

C1: at (2.793, -0.283, -1.414)
H2: at (-0.375, -1.729, 1.916)
H3: at (3.876, -1.855, -3.998)
H4: at (2.367, -1.098, -4.497)
H5: at (-4.307, 0.726, 0.406)
H6: at (-1.870, 0.600, -1.339)
C7: at (3.295, -0.936, -3.950)
H8: at (-1.978, -2.095, 2.552)
C9: at (-1.436, -1.756, 1.667)
H10: at (0.806, 0.227, 1.333)
C11: at (-1.234, 0.453, -0.470)
H12: at (-2.245, 2.137, 2.175)
H13: at (-4.460, -0.550, 1.613)
H14: at (3.011, -0.547, 0.692)
C15: at (1.127, 0.555, 0.355)
C16: at (2.516, 0.068, -0.046)
C17: at (0.075, 0.681, -0.667)
H18: at (0.430, 0.983, -1.648)
H19: at (-4.083, -0.959, -0.061)
C20: at (2.294, 1.507, 0.330)
H21: at (3.857, -0.153, -4.455)
Si22: at (-2.075, -0.089, 1.106)
H23: at (2.691, 1.849, 1.274)
H24: at (2.319, 2.224, -0.475)
C25: at (-3.900, -0.233, 0.732)
C26: at (3.021, -0.574, -2.563)
C27: at (-1.831, 1.171, 2.468)
H28: at (-0.777, 1.324, 2.702)
H29: at (-1.571, -2.502, 0.882)
H30: at (-2.335, 0.853, 3.382)

Bonds of each atom but hydrogen, with their lengths:
C1: C16 1.439, C26 1.207
C7: H3 1.088, H4 1.089, H21 1.088, C26 1.459
C9: H2 1.090, H8 1.092, Si22 1.871, H29 1.091
C11: H6 1.087, C17 1.343, Si22 1.867
C15: H10 1.080, C16 1.526, C17 1.472, C20 1.506
C16: C1 1.439, H14 1.081, C15 1.526, C20 1.504
C17: C11 1.343, C15 1.472, H18 1.086
C20: C15 1.506, C16 1.504, H23 1.080, H24 1.078
Si22: C9 1.871, C11 1.867, C25 1.868, C27 1.871
C25: H5 1.092, H13 1.091, H19 1.091, Si22 1.868
C26: C1 1.207, C7 1.459
C27: H12 1.091, Si22 1.871, H28 1.090, H30 1.091

Double bond: C11=C17
Triple bond: C1#C26

C17=C11 Z: C15 and Si22 on the same side

SMILES: CC#C[C@H]1C[C@H]1/C=C\[Si](C)(C)C

Atoms in the order of the SMILES: C7, C26, C1, C16, C20, C15, C17, C11, Si22, C25, C27, C9

---

C1: at (-2.910, -1.298, -1.633)
H2: at (-1.255, 0.820, -0.667)
H3: at (0.802, -1.370, -1.206)
H4: at (1.181, 2.409, 2.847)
H5: at (-1.448, -2.532, -2.778)
C6: at (1.214, 0.104, 0.344)
C7: at (0.737, 1.091, 1.215)
H8: at (4.398, -0.095, 1.537)
C9: at (-3.813, -0.380, -0.864)
C10: at (0.388, -0.506, -0.702)
H11: at (-1.897, 0.038, -2.919)
O12: at (-0.887, -1.745, -2.831)
H13: at (2.921, -1.086, -0.178)
H14: at (-3.809, 0.624, -1.284)
H15: at (-3.448, -0.312, 0.162)
C16: at (-0.808, -0.067, -1.103)
O17: at (-3.171, -2.465, -1.825)
C18: at (-1.603, -0.734, -2.192)
C19: at (2.540, -0.318, 0.483)
N20: at (4.424, 2.274, 4.095)
H21: at (-0.291, 1.421, 1.149)
C22: at (1.558, 1.650, 2.177)
C23: at (2.885, 1.224, 2.293)
C24: at (3.736, 1.804, 3.290)
C25: at (3.374, 0.235, 1.442)
H26: at (-4.820, -0.784, -0.851)

Bonds of each atom but hydrogen, with their lengths:
C1: C9 1.500, O17 1.211, C18 1.529
C6: C7 1.400, C10 1.466, C19 1.398
C7: C6 1.400, H21 1.082, C22 1.383
C9: C1 1.500, H14 1.088, H15 1.091, H26 1.085
C10: H3 1.083, C6 1.466, C16 1.336
O12: H5 0.968, C18 1.394
C16: H2 1.085, C10 1.336, C18 1.504
O17: C1 1.211
C18: C1 1.529, H11 1.100, O12 1.394, C16 1.504
C19: C6 1.398, H13 1.083, C25 1.386
N20: C24 1.159
C22: H4 1.080, C7 1.383, C23 1.399
C23: C22 1.399, C24 1.433, C25 1.393
C24: N20 1.159, C23 1.433
C25: H8 1.080, C19 1.386, C23 1.393

Double bonds: C1=O17, C10=C16
Triple bond: N20#C24
Aromatic bonds: C6:C7, C6:C19, C7:C22, C19:C25, C22:C23, C23:C25

C18 [C@H]: H11, O12, C16 anticlockwise seen from C1
C16=C10 E: C18 and C6 on opposite sides

SMILES: CC(=O)[C@H](O)/C=C/c1ccc(C#N)cc1

Atoms in the order of the SMILES: C9, C1, O17, C18, O12, C16, C10, C6, C19, C25, C23, C24, N20, C22, C7